**Computed heats of reaction (isolated molecules, 298.15 K, from a machine-learned potential, ±2 kJ/mol)**

| reaction | type | ΔH (kJ/mol) | Gibbs energy of reaction (kJ/mol) |
| --- | --- | --- | --- |
| C#CCNC(=S)NCl + chlorine, ClCl -> C#CC(Cl)NC(=S)NCl + hydrogen chloride, Cl | chlorination of a saturated carbon | -109.1 | -105.7 |
| C#CCNC(=S)NCl + methane, C -> acetylene, C#C + CCNC(=S)NCl | exchange of groups with methane | 14.8 | 16.0 |